**Calculated heats of reaction (isolated molecules, 298.15 K, ±1.8 to 4 kJ/mol)**

| reaction | reaction enthalpy (kJ/mol) | ΔG (kJ/mol) |
| --- | --- | --- |
| NC1CCCCC1Br + hydrogen chloride (Cl) ⇌ NC1CCCCC1Cl + hydrogen bromide (Br) | 8 | 8 |
| NC1CCCCC1Br ⇌ NC1=CCCCC1 + hydrogen bromide (Br) | 61 | 14 |
| CC(C)c1cocc1C(C)(C)C + chlorine (ClCl) ⇌ CC(CCl)c1cocc1C(C)(C)C + hydrogen chloride (Cl) | -125 | -122 |
| CC(C)c1cocc1C(C)(C)C + chlorine (ClCl) ⇌ CC(C)c1cocc1C(C)(C)CCl + hydrogen chloride (Cl) | -121 | -118 |
| CC(=O)NCC(=O)c1cccc([N+](=O)[O-])c1 + methane (C) ⇌ CCNC(C)=O + O=Cc1cccc([N+](=O)[O-])c1 | 38 | 27 |
| CC(=O)NCC(=O)c1cccc([N+](=O)[O-])c1 + methylamine (CN) ⇌ CN=C(CNC(C)=O)c1cccc([N+](=O)[O-])c1 + water (O) | 0 | 7 |
| CC(C)(C)C1CCN(CO)CC1 + chlorine (ClCl) ⇌ CC(C)(C)C1CCN(CO)CC1Cl + hydrogen chloride (Cl) | -118 | -114 |
| CC(C)(C)C1CCN(CO)CC1 + chlorine (ClCl) ⇌ CC(C)(C)C1(Cl)CCN(CO)CC1 + hydrogen chloride (Cl) | -133 | -128 |
| OCN1CCOC(S)C1 + chlorine (ClCl) ⇌ OC(Cl)N1CCOC(S)C1 + hydrogen chloride (Cl) | -148 | -147 |
| OCN1CCOC(S)C1 ⇌ O=CN1CCOC(S)C1 + hydrogen ([H][H]) | 11 | -25 |
| CC#CCc1cccc(OC(C)=O)c1 + nitric acid (O[N+](=O)[O-]) ⇌ CC#CCc1cc(OC(C)=O)ccc1[N+](=O)[O-] + water (O) | -121 | -113 |
| CC#CCc1cccc(OC(C)=O)c1 + chlorine (ClCl) ⇌ CC#CCc1ccc(Cl)c(OC(C)=O)c1 + hydrogen chloride (Cl) | -122 | -119 |
| CP(C)NC(C(=O)O)C(F)F + methane (C) ⇌ CC(F)F + CP(C)NCC(=O)O | 7 | -4 |
| CP(C)NC(C(=O)O)C(F)F + methanol (CO) ⇌ COC(=O)C(NP(C)C)C(F)F + water (O) | -18 | -16 |
| Nc1ccc(Cc2ccccc2)cn1 + nitric acid (O[N+](=O)[O-]) ⇌ Nc1ccc(Cc2ccccc2)c([N+](=O)[O-])n1 + water (O) | -119 | -113 |
| Nc1ccc(Cc2ccccc2)cn1 + nitric acid (O[N+](=O)[O-]) ⇌ Nc1ccc(Cc2ccccc2[N+](=O)[O-])cn1 + water (O) | -119 | -111 |
| CC(C)(C)N1CCC(S)CC1 + chlorine (ClCl) ⇌ CC(C)(CCl)N1CCC(S)CC1 + hydrogen chloride (Cl) | -116 | -111 |
| CC(C)(C)N1CCC(S)CC1 + chlorine (ClCl) ⇌ CC(C)(C)N1CCC(S)CC1Cl + hydrogen chloride (Cl) | -155 | -151 |
| COCNc1cccc(C(=O)OC)c1 + chlorine (ClCl) ⇌ COC(=O)c1cccc(NCOCCl)c1 + hydrogen chloride (Cl) | -138 | -133 |
| COCNc1cccc(C(=O)OC)c1 + water (O) ⇌ methanol (CO) + COCNc1cccc(C(=O)O)c1 | 19 | 14 |
| C=CCC(Cl)Cc1ccco1 + chlorine (ClCl) ⇌ C=CCC(Cl)C(Cl)c1ccco1 + hydrogen chloride (Cl) | -112 | -109 |
| C=CCC(Cl)Cc1ccco1 + hydrogen chloride (Cl) ⇌ ClCCCC(Cl)Cc1ccco1 | -64 | -18 |
| FCCC(Br)Br + chlorine (ClCl) ⇌ FCC(Cl)C(Br)Br + hydrogen chloride (Cl) | -110 | -106 |
| FCCC(Br)Br ⇌ FCC=CBr + hydrogen bromide (Br) | 69 | 24 |